# Isomers (computed, gas phase, 298.15 K)

## C7H5ClN2S (±2 kJ/mol)

| isomer | relative enthalpy (kJ/mol) |
| --- | --- |
| CSc1ccnc(C#N)c1Cl | 93.6 |
| N#CCSc1cc(Cl)ccn1 | 71.6 |
| Sc1ccc2nc(Cl)[nH]c2c1 | 0.0 |

## C19H32O4 (±1.4 kJ/mol)

| isomer | relative enthalpy (kJ/mol) |
| --- | --- |
| COC(=O)[C@@H]1CCCC[C@@]2(C(=O)OC)[C@H]1CCC[C@H]2C(C)(C)C | 21.2 |
| COC(=O)[C@@H]1CCCC[C@@]2(C(=O)OC)[C@@H]1CCC[C@@H]2C(C)(C)C | 19.2 |
| COC(=O)[C@@H]1CCCC[C@@]2(C(=O)OC)[C@@H](C(C)(C)C)CCC[C@@H]12 | 12.5 |
| COC(=O)[C@@H]1CCCC[C@@]2(C(=O)OC)[C@@H]1CCC[C@H]2C(C)(C)C | 0.0 |

## C10H17F3 (±1 kJ/mol)

| isomer | relative enthalpy (kJ/mol) |
| --- | --- |
| CC(C)[C@H]1[C@@H](C(F)F)CCC[C@@H]1F | 14.9 |
| CC(C)[C@@H]1[C@H](F)CCC[C@@H]1C(F)F | 5.3 |
| CC(C)[C@@H]1[C@@H](F)CCC[C@H]1C(F)F | 4.6 |
| CC(C)[C@@H]1[C@@H](C(F)F)CCC[C@@H]1F | 0.0 |